Enthalpies of isomers (computed, isolated molecules, 298.15 K, from a machine-learned potential, ±0.4 kcal/mol):

C11H8FNO2

isomer,ΔH relative to the lowest isomer listed (kcal/mol)
C#CCC(=O)O/N=C/c1ccc(F)cc1,89.9
N#CCC(=O)C(=O)Cc1ccc(F)cc1,30.9
COC(=O)c1ccc2ccc(F)cc2n1,7.9
CC(=O)Oc1ccc2ccc(F)nc2c1,0.0

C18H23N3O2S

isomer,ΔH relative to the lowest isomer listed (kcal/mol)
c1cc2c(CCC[C@H]3CO[C@H]4NC[C@H]5OCCC[C@]354)snc2cn1,18.9
c1cc2c(CCC[C@H]3CO[C@H]4NC[C@H]5OCCC[C@@]354)snc2cn1,6.1
c1cc2c(CCC[C@H]3CO[C@H]4NC[C@@H]5OCCC[C@@]354)snc2cn1,1.8
c1cc2c(CCC[C@H]3CO[C@@H]4NC[C@H]5OCCC[C@]354)snc2cn1,0.0

C5H12NOPS

isomer,ΔH relative to the lowest isomer listed (kcal/mol)
CS[C@H](CP(C)C)N=O,65.6
CP(C)CN(C=O)CS,12.8
CP(C)CSCC(N)=O,0.0